Vibrations of NS(=O)(=O)c1cc(OC(F)(F)F)c(C(=O)O)[nH]1, C6H5F3N2O5S, calculated (isolated molecules, harmonic)

Vibrational wavenumbers, cm⁻¹: 24, 33, 49, 61, 74, 101, 126, 156, 172, 205, 270, 286, 289, 334, 383, 410, 444, 460, 476, 504, 539, 557, 572, 596, 616, 637, 642, 649, 684, 698, 726, 788, 814, 848, 895, 924, 992, 1088, 1101, 1142, 1188, 1205, 1216, 1224, 1259, 1313, 1351, 1395, 1429, 1478, 1490, 1529, 1589, 1613, 1788, 3280, 3548, 3621, 3668, 3772
Zero-point energy: 355 kJ/mol
Entropy at 298.15 K (vibrations below 60 cm^-1 counted as 60): 536.7 J/(mol K)
Rotational constants (GHz): 0.675, 0.267, 0.208